# Conformers of CC(C)CC(=O)NCc1ccc([N+](=O)[O-])cc1 (computed, gas phase, atoms numbered as in the SMILES, hydrogens last, ±0.1 kcal/mol)

conformer	shape	ΔE (kcal/mol)
1	C1-C2-C4-C5 -174°; C2-C4-C5-O6 57°; C4-C5-N7-C8 177°; C5-N7-C8-C9 -90°; N7-C8-C9-C10 71°	0.00
2	C1-C2-C4-C5 174°; C2-C4-C5-O6 -47°; C4-C5-N7-C8 177°; C5-N7-C8-C9 -90°; N7-C8-C9-C10 -108°	0.42
3	C1-C2-C4-C5 64°; C2-C4-C5-O6 50°; C4-C5-N7-C8 -176°; C5-N7-C8-C9 87°; N7-C8-C9-C10 102°	0.44
4	C1-C2-C4-C5 54°; C2-C4-C5-O6 -111°; C4-C5-N7-C8 -169°; C5-N7-C8-C9 80°; N7-C8-C9-C10 -86°	0.93
5	C1-C2-C4-C5 62°; C2-C4-C5-O6 80°; C4-C5-N7-C8 167°; C5-N7-C8-C9 -80°; N7-C8-C9-C10 -93°	1.05